Computed bond lengths and angles of COc1cc(NC(C)=O)cc2c1C[C@@H](Cl)C2 (isolated molecules, atoms numbered as in the SMILES, hydrogens last)

| bond | length (Å) |
| --- | --- |
| C1-O2 | 1.418 |
| O2-C3 | 1.357 |
| C3:C4 | 1.394 |
| C4:C5 | 1.398 |
| C5-N6 | 1.408 |
| N6-C7 | 1.368 |
| C7-C8 | 1.511 |
| C7=O9 | 1.216 |
| C5:C10 | 1.396 |
| C10:C11 | 1.386 |
| C11:C12 | 1.386 |
| C12-C13 | 1.502 |
| C13-C14 | 1.534 |
| C14-Cl15 | 1.799 |
| C14-C16 | 1.533 |
| C12:C3 | 1.391 |
| C16-C11 | 1.507 |
| C1-H17 | 1.090 |
| C1-H18 | 1.084 |
| C1-H19 | 1.091 |
| C4-H20 | 1.075 |
| N6-H21 | 1.004 |
| C8-H22 | 1.088 |
| C8-H23 | 1.085 |
| C8-H24 | 1.089 |
| C10-H25 | 1.083 |
| C13-H26 | 1.087 |
| C13-H27 | 1.095 |
| C14-H28 | 1.085 |
| C16-H29 | 1.087 |
| C16-H30 | 1.094 |

| angle | value (degrees) |
| --- | --- |
| C1-O2-C3 | 116.9 |
| O2-C3-C4 | 123.7 |
| O2-C3-C12 | 116.3 |
| C4-C3-C12 | 120.0 |
| C3-C4-C5 | 119.2 |
| C4-C5-N6 | 122.0 |
| C4-C5-C10 | 121.1 |
| N6-C5-C10 | 116.9 |
| C5-N6-C7 | 129.2 |
| N6-C7-C8 | 114.0 |
| N6-C7-O9 | 124.2 |
| C8-C7-O9 | 121.8 |
| C5-C10-C11 | 118.4 |
| C10-C11-C12 | 121.5 |